## Bond dissociation enthalpies (computed, gas phase, 298.15 K, ±0.5 kcal/mol)

### CCc1ccnc(C(C)(C)C)n1

bond	radicals formed	bond dissociation enthalpy (kcal/mol)
C-H	CCc1[c]cnc(C(C)(C)C)n1 + hydrogen atom, [H]	114.2
C-H	CCc1c[c]nc(C(C)(C)C)n1 + hydrogen atom, [H]	105.7
C-H	[CH2]C(C)(C)c1nccc(CC)n1 + hydrogen atom, [H]	102.5
C-H	[CH2]Cc1ccnc(C(C)(C)C)n1 + hydrogen atom, [H]	101.9
C-C	ethyl radical, [CH2]C + CC(C)(C)c1n[c]ccn1	98.6
C-C	CCc1ccn[c]n1 + tert-butyl radical, C[C](C)C	98.4
C-H	C[CH]c1ccnc(C(C)(C)C)n1 + hydrogen atom, [H]	88.4
C-C	methyl radical, [CH3] + [CH2]c1ccnc(C(C)(C)C)n1	80.4
C-C	CCc1ccnc([C](C)C)n1 + methyl radical, [CH3]	75.9

### FC(F)n1cncn1

bond	radicals formed	bond dissociation enthalpy (kcal/mol)
C-H	FC(F)n1[c]ncn1 + hydrogen atom, [H]	119.4
C-H	FC(F)n1cn[c]n1 + hydrogen atom, [H]	119.4
C-F	fluorine atom, [F] + F[CH]n1cncn1	118.2
C-H	F[C](F)n1cncn1 + hydrogen atom, [H]	104.1
C-N	F[CH]F + C1=NC=N[N]1	99.2

### COC(=O)c1cc2cccc(NC(C)=O)c2[nH]1

bond	radicals formed	bond dissociation enthalpy (kcal/mol)
C-H	COC(=O)c1[c]c2cccc(NC(C)=O)c2[nH]1 + hydrogen atom, [H]	120.6
C-C	CO[C]=O + CC(=O)Nc1cccc2c[c][nH]c12	114.8
C-H	COC(=O)c1cc2[c]ccc(NC(C)=O)c2[nH]1 + hydrogen atom, [H]	113.9
C-H	COC(=O)c1cc2c[c]cc(NC(C)=O)c2[nH]1 + hydrogen atom, [H]	113.4
C-H	COC(=O)c1cc2cc[c]c(NC(C)=O)c2[nH]1 + hydrogen atom, [H]	113.3
C-N	COC(=O)c1cc2ccc[c]c2[nH]1 + CC([NH])=O	111.9
C-O	methoxy radical, C[O] + CC(=O)Nc1cccc2cc([C]=O)[nH]c12	100.5
C-H	[CH2]OC(=O)c1cc2cccc(NC(C)=O)c2[nH]1 + hydrogen atom, [H]	99.0
C-H	[CH2]C(=O)Nc1cccc2cc(C(=O)OC)[nH]c12 + hydrogen atom, [H]	98.0
N-H	COC(=O)c1cc2cccc([N]C(C)=O)c2[nH]1 + hydrogen atom, [H]	92.6
N-H	COC(=O)C1=Cc2cccc(NC(C)=O)c2[N]1 + hydrogen atom, [H]	92.3
C-C	COC(=O)c1cc2cccc(N[C]=O)c2[nH]1 + methyl radical, [CH3]	89.5
C-O	methyl radical, [CH3] + CC(=O)Nc1cccc2cc(C([O])=O)[nH]c12	88.6
C-N	COC(=O)c1cc2cccc([NH])c2[nH]1 + acetyl radical, C[C]=O	79.2

### O=CC1CCC(O)CC1

bond	radicals formed	bond dissociation enthalpy (kcal/mol)
O-H	[O]C1CCC(C=O)CC1 + hydrogen atom, [H]	106.1
C-H	O=CC1C[CH]C(O)CC1 + hydrogen atom, [H]	99.8
C-H	O=CC1[CH]CC(O)CC1 + hydrogen atom, [H]	99.3
C-O	O=CC1CC[CH]CC1 + hydroxyl radical, [OH]	96.0
C-H	O=CC1CC[C](O)CC1 + hydrogen atom, [H]	94.2
C-H	O=[C]C1CCC(O)CC1 + hydrogen atom, [H]	89.3
C-H	O=C[C]1CCC(O)CC1 + hydrogen atom, [H]	86.7
C-C	formyl radical, [CH]=O + OC1CC[CH]CC1	82.9

### CC1CCCCC1C=O

bond	radicals formed	bond dissociation enthalpy (kcal/mol)
C-H	[CH2]C1CCCCC1C=O + hydrogen atom, [H]	101.8
C-H	CC1CCC[CH]C1C=O + hydrogen atom, [H]	99.4
C-H	CC1CC[CH]CC1C=O + hydrogen atom, [H]	99.2
C-H	CC1[CH]CCCC1C=O + hydrogen atom, [H]	99.1
C-H	CC1C[CH]CCC1C=O + hydrogen atom, [H]	99.1
C-H	C[C]1CCCCC1C=O + hydrogen atom, [H]	97.2
C-C	methyl radical, [CH3] + O=CC1[CH]CCCC1	89.1
C-H	CC1CCCCC1[C]=O + hydrogen atom, [H]	88.6
C-H	CC1CCCC[C]1C=O + hydrogen atom, [H]	87.8
C-C	CC1[CH]CCCC1 + formyl radical, [CH]=O	82.5

### OC1C=CCC1

bond	radicals formed	bond dissociation enthalpy (kcal/mol)
C-H	OC1[C]=CCC1 + hydrogen atom, [H]	114.6
C-H	OC1C=[C]CC1 + hydrogen atom, [H]	113.3
O-H	[O]C1C=CCC1 + hydrogen atom, [H]	105.6
C-H	OC1[CH]CC=C1 + hydrogen atom, [H]	97.3
C-H	OC1C=C[CH]C1 + hydrogen atom, [H]	84.9
C-H	O[C]1C=CCC1 + hydrogen atom, [H]	81.8
C-O	hydroxyl radical, [OH] + [CH]1C=CCC1	80.4

### C#CCC(=O)c1cccc(N)c1

bond	radicals formed	bond dissociation enthalpy (kcal/mol)
C-H	[C]#CCC(=O)c1cccc(N)c1 + hydrogen atom, [H]	133.6
C-C	[C]#C + [CH2]C(=O)c1cccc(N)c1	117.7
C-H	C#CCC(=O)c1cc[c]c(N)c1 + hydrogen atom, [H]	113.3
C-H	C#CCC(=O)c1[c]ccc(N)c1 + hydrogen atom, [H]	113.2
C-H	C#CCC(=O)c1[c]c(N)ccc1 + hydrogen atom, [H]	112.9
C-H	C#CCC(=O)c1c[c]cc(N)c1 + hydrogen atom, [H]	112.8
C-N	C#CCC(=O)c1c[c]ccc1 + amino radical, [NH2]	104.7
C-C	C#CC[C]=O + Nc1c[c]ccc1	99.0
N-H	C#CCC(=O)c1cccc([NH])c1 + hydrogen atom, [H]	91.9
C-H	C#C[CH]C(=O)c1cccc(N)c1 + hydrogen atom, [H]	85.4
C-C	C#C[CH2] + Nc1cccc([C]=O)c1	71.4

### Nc1ccc(CCC[N+](=O)[O-])cc1

bond	radicals formed	bond dissociation enthalpy (kcal/mol)
C-H	Nc1[c]cc(CCC[N+](=O)[O-])cc1 + hydrogen atom, [H]	113.2
C-H	Nc1c[c]c(CCC[N+](=O)[O-])cc1 + hydrogen atom, [H]	113.0
C-C	Nc1cc[c]cc1 + [CH2]CC[N+](=O)[O-]	105.0
C-N	amino radical, [NH2] + O=[N+]([O-])CCCc1cc[c]cc1	104.3
C-H	Nc1ccc(C[CH]C[N+](=O)[O-])cc1 + hydrogen atom, [H]	99.4
C-H	Nc1ccc(CC[CH][N+](=O)[O-])cc1 + hydrogen atom, [H]	96.9
C-C	[CH2]Cc1ccc(N)cc1 + [CH2][N+](=O)[O-]	92.6
N-H	[NH]c1ccc(CCC[N+](=O)[O-])cc1 + hydrogen atom, [H]	90.6
C-H	Nc1ccc([CH]CC[N+](=O)[O-])cc1 + hydrogen atom, [H]	88.6
C-C	[CH2]c1ccc(N)cc1 + [CH2]C[N+](=O)[O-]	79.2
C-N	[CH2]CCc1ccc(N)cc1 + O=[N+][O-]	63.6